Bond dissociation enthalpies of C#Cc1ccc2ccc(C#N)nc2c1 (computed, isolated molecules, 298.15 K, from a machine-learned potential, ±2 kJ/mol)

bond: radicals formed | bond dissociation enthalpy (kJ/mol)
C-C: [C]#C + N#Cc1ccc2cc[c]cc2n1 | 583.8
C-C: C#Cc1ccc2cc[c]nc2c1 + [C]#N | 521.9
C-H: [C]#Cc1ccc2ccc(C#N)nc2c1 + hydrogen atom, [H] | 552.3
C-H: C#Cc1[c]cc2ccc(C#N)nc2c1 + hydrogen atom, [H] | 479.1
C-H: C#Cc1c[c]c2ccc(C#N)nc2c1 + hydrogen atom, [H] | 474.9
C-H: C#Cc1ccc2[c]cc(C#N)nc2c1 + hydrogen atom, [H] | 474.1
C-H: C#Cc1ccc2c[c]c(C#N)nc2c1 + hydrogen atom, [H] | 480.7
C-H: C#Cc1[c]c2nc(C#N)ccc2cc1 + hydrogen atom, [H] | 488.6